Calculated forces (±9 kJ/mol/nm), one bond to hydrogen stretched or pressed. Atoms in the order of the SMILES, hydrogens last

molecule	bond	relaxed length (nm)	length (nm)	force on H, away from its neighbour (kJ/mol/nm)	energy above the relaxed shape (kJ/mol)
OB(O)[C@H]1O[C@H]1c1ccc(C(F)(F)F)cc1	C8–H21	0.1081	0.0995	3733	14.8
CN(C)/C=C\OCCF	C3–H14	0.1096	0.1426	-3973	89.5
CC(=O)N[C@H](O)/C=C/C(=O)[S@](C)=O	C1–H15	0.1087	0.1413	-4463	98.1
NCCC(O)(O)[SiH3]	C3–H12	0.1091	0.1003	3587	14.5
CC(=O)/C=C(/O)B(O)O	C1–H12	0.1090	0.0960	6132	35.1
CC(C)C[C@](N)(C#N)c1ccncc1	C2–H18	0.1093	0.1312	-3648	49.1
C=C(CC)CO/C=C\F	C4–H14	0.1090	0.0959	6120	35.0
CC#CNC(=O)NC=O	C1–H10	0.1088	0.1002	3600	14.4